Geometry and vibrations (computed, isolated molecules, Å, at the energy minimum)

**C[C@H](C[Si](C)(C)C)OCCc1ncns1, C10H20N2OSSi**

Harmonic vibrations (cm^-1): 16, 31, 42, 54, 71, 94, 134, 140, 157, 161, 170, 182, 197, 208, 212, 228, 252, 265, 269, 304, 396, 412, 470, 510, 557, 604, 623, 657, 677, 682, 684, 699, 708, 721, 780, 783, 806, 834, 863, 869, 881, 885, 900, 928, 955, 989, 1031, 1080, 1091, 1146, 1158, 1188, 1205, 1213, 1244, 1253, 1287, 1290, 1291, 1298, 1308, 1359, 1368, 1385, 1414, 1428, 1438, 1456, 1459, 1460, 1461, 1468, 1470, 1472, 1477, 1495, 1507, 1524, 1540, 2977, 2988, 3011, 3025, 3025, 3029, 3044, 3047, 3059, 3062, 3105, 3106, 3108, 3109, 3110, 3117, 3122, 3128, 3136, 3228
Zero-point energy: 182.8 kcal/mol
Entropy at 298.15 K (vibrations below 60 cm^-1 counted as 60): 590.3 J/(mol K)
Rotational constants (GHz): 1.202, 0.185, 0.175

35
C[C@H](C[Si](C)(C)C)OCCc1ncns1
C 0.758 -1.719 0.464
C 0.049 -0.436 0.089
C 0.399 0.733 1.000
Si 2.206 1.268 1.080
C 2.229 3.020 1.731
C 3.193 0.192 2.248
C 2.960 1.223 -0.630
O -1.347 -0.748 0.134
C -2.193 0.266 -0.361
C -3.538 -0.374 -0.634
C -3.475 -1.415 -1.703
N -4.413 -1.584 -2.603
C -4.049 -2.613 -3.424
N -2.914 -3.238 -3.226
S -2.193 -2.537 -1.917
H 0.572 -1.960 1.510
H 1.832 -1.624 0.315
H 0.397 -2.541 -0.152
H 0.294 -0.173 -0.949
H 0.057 0.498 2.014
H -0.161 1.619 0.684
H 1.749 3.079 2.710
H 1.701 3.699 1.060
H 3.251 3.386 1.841
H 3.265 -0.841 1.909
H 2.741 0.185 3.241
H 4.208 0.580 2.350
H 2.415 1.871 -1.319
H 3.995 1.567 -0.602
H 2.958 0.216 -1.050
H -2.308 1.075 0.365
H -1.776 0.688 -1.284
H -3.899 -0.829 0.290
H -4.265 0.375 -0.944
H -4.695 -2.905 -4.237

**C1CC[C@H]2CC[C@]2(NCCOC2CCC2)CC1, C15H27NO**

Harmonic vibrations (cm^-1): 22, 30, 53, 69, 122, 126, 131, 158, 170, 181, 214, 224, 285, 297, 323, 346, 363, 418, 431, 444, 475, 498, 508, 562, 642, 647, 708, 758, 767, 781, 790, 795, 832, 840, 861, 914, 915, 922, 930, 932, 941, 948, 953, 988, 1018, 1044, 1058, 1069, 1076, 1082, 1090, 1098, 1118, 1123, 1142, 1157, 1162, 1186, 1190, 1195, 1198, 1210, 1233, 1246, 1250, 1251, 1253, 1256, 1263, 1273, 1275, 1280, 1297, 1310, 1313, 1315, 1330, 1348, 1360, 1373, 1381, 1383, 1387, 1392, 1416, 1448, 1475, 1478, 1486, 1488, 1492, 1494, 1496, 1499, 1500, 1516, 1518, 1520, 1530, 2976, 2986, 2994, 3010, 3011, 3020, 3024, 3026, 3033, 3037, 3060, 3061, 3062, 3062, 3067, 3070, 3072, 3072, 3076, 3082, 3086, 3120, 3123, 3131, 3135, 3143, 3524
Zero-point energy: 254.1 kcal/mol
Entropy at 298.15 K (vibrations below 60 cm^-1 counted as 60): 548.3 J/(mol K)
Rotational constants (GHz): 0.899, 0.187, 0.177

44
C1CC[C@H]2CC[C@]2(NCCOC2CCC2)CC1
C -1.204 -3.164 -1.887
C -1.357 -3.273 -0.362
C -2.492 -2.450 0.286
C -2.903 -1.247 -0.535
C -3.665 -0.048 0.064
C -2.881 0.857 -0.915
C -1.818 -0.264 -1.037
N -0.815 -0.064 0.009
C 0.199 0.931 -0.304
C 0.979 1.251 0.951
O 2.029 2.133 0.615
C 2.802 2.473 1.731
C 3.758 1.418 2.330
C 4.782 2.562 2.515
C 4.012 3.361 1.438
C -1.255 -0.615 -2.404
C -0.459 -1.920 -2.395
H -2.180 -3.238 -2.373
H -0.638 -4.037 -2.217
H -0.396 -2.997 0.084
H -1.500 -4.322 -0.102
H -2.182 -2.124 1.280
H -3.367 -3.087 0.431
H -3.448 -1.583 -1.420
H -4.750 -0.054 -0.011
H -3.366 0.136 1.093
H -2.535 1.821 -0.547
H -3.417 0.997 -1.854
H -0.358 -0.945 0.209
H 0.904 0.618 -1.084
H -0.293 1.836 -0.661
H 1.384 0.327 1.384
H 0.318 1.704 1.698
H 2.169 2.908 2.514
H 3.440 0.857 3.205
H 4.078 0.734 1.544
H 4.691 3.024 3.496
H 5.828 2.337 2.324
H 3.903 4.436 1.555
H 4.388 3.134 0.441
H -0.624 0.194 -2.782
H -2.092 -0.709 -3.101
H 0.448 -1.792 -1.795
H -0.116 -2.115 -3.413

**CC(C)CNCCN, C6H16N2**

Harmonic vibrations (cm^-1): 49, 63, 127, 145, 203, 226, 243, 254, 288, 319, 383, 432, 455, 544, 825, 834, 846, 908, 925, 931, 943, 976, 995, 1015, 1100, 1106, 1161, 1180, 1185, 1207, 1220, 1268, 1312, 1328, 1338, 1372, 1381, 1405, 1413, 1422, 1436, 1491, 1493, 1506, 1508, 1508, 1513, 1518, 1527, 1659, 2909, 2915, 3003, 3024, 3026, 3035, 3044, 3057, 3093, 3096, 3102, 3109, 3112, 3508, 3520, 3597
Zero-point energy: 141.0 kcal/mol
Entropy at 298.15 K (vibrations below 60 cm^-1 counted as 60): 415.9 J/(mol K)
Rotational constants (GHz): 4.443, 0.828, 0.737

24
CC(C)CNCCN
C -1.440 -1.033 1.533
C -1.863 -0.370 0.228
C -3.147 0.424 0.424
C -0.771 0.539 -0.317
N 0.460 -0.178 -0.597
C 1.499 0.681 -1.130
C 2.822 -0.058 -1.152
N 3.206 -0.412 0.217
H -2.253 -1.633 1.942
H -1.174 -0.278 2.277
H -0.583 -1.693 1.396
H -2.038 -1.151 -0.517
H -3.475 0.887 -0.507
H -3.951 -0.218 0.783
H -3.000 1.217 1.160
H -1.116 0.991 -1.251
H -0.614 1.369 0.394
H 0.825 -0.586 0.256
H 1.230 0.985 -2.144
H 1.617 1.607 -0.539
H 3.571 0.551 -1.668
H 2.694 -0.982 -1.714
H 3.972 -1.070 0.216
H 3.528 0.410 0.711